Conformers of Cc1cccc(CC2CC2)c1 (computed, isolated molecules, atoms numbered as in the SMILES, hydrogens last, from a machine-learned potential, ±0.004 eV)

conformer,shape,energy above the lowest (eV)
1,C5-C6-C7-C8 84°; C6-C7-C8-C9 85°,0.000
2,C5-C6-C7-C8 -94°; C6-C7-C8-C9 153°,0.001
3,C5-C6-C7-C8 -89°; C6-C7-C8-C9 36°,0.001
4,C5-C6-C7-C8 93°; C6-C7-C8-C9 -82°,0.001
5,C5-C6-C7-C8 -58°; C6-C7-C8-C9 162°,0.014